Isomers, computed (gas phase, 298.15 K, machine-learned potential, ±1.7 kJ/mol)

C7H10F3N

isomer: enthalpy above the lowest of these (kJ/mol)
CC(C)[C@@H](C#N)CC(F)(F)F: 0.0
C=CCC/C(=N\C)C(F)(F)F: 131.2

C14H19NO

C=C[C@@H](OC/C=C/CN)c1ccc(C)cc1: 0.0
C=C[C@@H](OC/C=C\CN)c1ccc(C)cc1: 4.4

C10H13P

C=Cc1ccc(P(C)C)cc1: 0.0
CP(C)[C@@H]1Cc2ccccc21: 45.0
c1ccc(C[P@@H]C2CC2)cc1: 55.8

C16H22N4O3

NN[C@@H]1CN[C@@H](Oc2ccccc2/N=C/[C@@H]2CCC[C@@H]3O[C@H]23)O1: 0.0
NN[C@@H]1CN[C@@H](Oc2ccccc2/N=C/[C@H]2CCC[C@@H]3O[C@@H]32)O1: 7.5